**Deprotonation enthalpies of COC1(NCc2ccccc2Cl)NCCC1CCO, calculated (gas phase, 298.15 K, machine-learned potential, ±0.7 kcal/mol)**

ion formed,atom,deprotonation enthalpy (kcal/mol)
COC1([N-]Cc2ccccc2Cl)NCCC1CCO,N,362.8
COC1(NCc2ccccc2Cl)[N-]CCC1CCO,N,364.3
COC1(NCc2ccccc2Cl)NCCC1CC[O-],O,365.7